Computed geometry (isolated molecules, Å, at the energy minimum):

32
C8H17N3O3S
H -1.118 1.341 2.881
O 0.236 -0.584 1.422
C 0.483 -0.776 -2.136
H -0.476 2.965 3.063
C 0.751 0.169 -0.975
H 0.988 -2.698 -2.497
C 0.053 1.735 0.492
H -2.228 2.750 2.878
H -0.557 -0.681 -2.455
H -2.169 0.218 0.913
C -1.594 -0.143 0.053
S 0.412 1.949 -1.281
H -2.705 -1.804 -0.351
H -0.026 -2.490 -1.218
H -1.946 0.396 -0.826
C -0.131 0.202 0.304
O -1.828 3.200 0.403
C -1.098 2.515 1.082
N -1.739 -1.581 -0.153
H 1.732 -2.090 0.007
C 1.599 -0.936 1.581
H 2.286 -0.409 -3.011
H 1.743 -1.080 2.648
H 1.805 0.065 -0.710
N 1.315 -0.491 -3.290
N 0.802 -2.127 -1.681
O 1.923 -2.130 0.965
H 1.045 0.385 -3.717
H 2.232 -0.108 1.242
H -1.488 -2.055 0.706
C -1.255 2.378 2.574
H 0.952 1.913 1.086
SMILES: CC(=O)[C@@H]1S[C@H](C(N)N)[C@@]1(CN)OCO

21
C5H12ClNOSi
Si 2.446 0.747 -1.461
H -3.504 1.262 -0.493
Cl -0.126 -1.184 2.918
C 1.571 0.924 0.194
H -2.205 1.992 0.497
H -0.608 -2.042 -0.628
H 1.899 1.853 0.662
C -0.205 -1.464 0.207
C -0.796 -2.022 1.487
N 0.138 1.015 -0.024
C -0.584 -0.024 -0.010
H -1.871 -1.882 1.517
H 2.099 1.878 -2.341
C -2.433 1.382 -0.374
H 2.004 -0.510 -2.102
H 0.874 -1.584 0.208
H 1.864 0.116 0.871
H 3.911 0.702 -1.272
O -1.920 0.063 -0.205
H -0.557 -3.074 1.604
H -1.997 1.852 -1.253
SMILES: CO/C(CCCl)=N/C[SiH3]

21
C5H12ClNOSi
O -1.297 -0.382 -0.483
H 0.737 0.201 -2.833
C -0.420 0.953 1.392
H 1.715 -2.443 -0.523
C -0.245 -0.097 0.332
N 0.862 -0.700 0.201
Cl 0.590 2.382 3.452
H -3.211 -0.121 -1.029
C 0.992 -1.696 -0.851
H -2.947 0.051 0.715
H 0.053 -2.207 -1.078
Si 1.655 -0.873 -2.406
H 2.982 -0.288 -2.135
H 1.170 0.239 2.671
H -1.225 0.669 2.071
H -2.453 1.351 -0.399
H 1.780 -1.870 -3.491
C 0.857 1.152 2.180
H -0.718 1.899 0.937
C -2.542 0.273 -0.271
H 1.664 1.507 1.550
SMILES: CO/C(CCCl)=N\C[SiH3]

24
C9H12N2O
C -1.544 -0.133 -2.839
C -1.447 0.563 -1.641
H 1.642 -0.077 0.096
H -1.765 1.597 -1.593
C -0.799 0.730 0.784
C -0.954 -0.058 -0.492
C -0.564 -1.394 -0.566
H -0.346 -3.129 -1.807
H -0.183 -1.888 0.320
H -1.932 0.359 -3.720
H -1.640 1.414 0.901
H 2.492 1.369 0.632
H 1.574 0.366 4.172
C 1.923 0.062 2.188
N 0.432 1.528 0.868
C -0.657 -2.095 -1.764
H 0.853 1.542 3.089
N 1.411 0.723 3.250
H 0.452 2.185 0.099
C 1.643 0.719 0.844
H -0.808 0.052 1.639
C -1.146 -1.465 -2.903
O 2.582 -0.957 2.274
H -1.220 -2.009 -3.834
SMILES: NC(=O)CNCc1ccccc1

15
C5H7FO2
F -1.604 -0.214 2.419
H 0.376 -0.148 2.571
H -1.098 -0.559 -2.191
O 1.832 -1.495 -1.817
H 0.190 -0.505 -3.416
H -0.084 0.872 -2.325
C -0.087 -0.215 -2.409
C -0.408 0.360 2.008
H 1.443 -1.071 0.645
C 0.709 -0.586 0.014
C -0.265 0.158 0.539
C 0.894 -0.820 -1.440
O -0.445 1.715 2.261
H -0.446 1.852 3.211
H -1.008 0.656 -0.070
SMILES: CC(=O)/C=C/[C@@H](O)F

35
C12H15F3O5
H -1.067 3.877 1.418
O 1.506 -3.249 1.250
F -1.289 6.020 0.310
C 0.958 -2.776 -1.004
C -1.617 2.129 0.303
H 0.185 1.344 2.717
H -0.954 -2.662 -0.002
H -2.676 2.369 0.371
O -1.273 1.603 -0.939
H 1.387 -2.350 -1.911
H -1.039 -3.142 -1.701
C 1.254 -4.269 -0.869
H 2.754 -2.150 0.024
O -1.337 1.256 1.370
H -0.349 -0.559 -0.853
C 1.169 -4.497 0.636
F -0.988 5.787 -1.809
H 0.159 -4.771 0.947
C 0.722 0.065 1.156
F -2.558 4.701 -0.805
C -0.673 3.296 0.585
C 1.188 -0.973 0.755
H 2.260 -4.482 -1.228
C 0.608 2.569 0.958
H 0.554 -4.890 -1.425
H 1.861 -5.260 0.988
C -1.299 5.142 -0.703
O -0.417 4.152 -0.526
H 1.247 3.150 1.616
H -1.827 0.838 -1.127
O -0.829 -1.162 -1.431
H 1.149 2.334 0.045
C 1.686 -2.251 0.246
C -0.538 -2.479 -0.998
C 0.082 1.291 1.635
SMILES: OC[C@@H]1CCO[C@@H]1C#C[C@H]1C[C@@H](OC(F)(F)F)[C@@H](O)O1